# Conformers (calculated, isolated molecules, atoms numbered as in the SMILES, hydrogens last, ±0.1 kcal/mol)

## COC/C=C/C=C\C=C\C(F)F

| conformer | shape | energy above the lowest (kcal/mol) |
| --- | --- | --- |
| 1 | C1-O2-C3-C4 -71°; O2-C3-C4-C5 123°; C4-C5-C6-C7 -180°; C6-C7-C8-C9 -180°; C8-C9-C10-F11 120° | 0.00 |
| 2 | C1-O2-C3-C4 179°; O2-C3-C4-C5 0°; C4-C5-C6-C7 180°; C6-C7-C8-C9 -180°; C8-C9-C10-F11 -126° | 0.22 |
| 3 | C1-O2-C3-C4 -82°; O2-C3-C4-C5 -10°; C4-C5-C6-C7 180°; C6-C7-C8-C9 -180°; C8-C9-C10-F11 -122° | 0.22 |
| 4 | C1-O2-C3-C4 177°; O2-C3-C4-C5 128°; C4-C5-C6-C7 -179°; C6-C7-C8-C9 -179°; C8-C9-C10-F11 -5° | 0.75 |
| 5 | C1-O2-C3-C4 -178°; O2-C3-C4-C5 2°; C4-C5-C6-C7 175°; C6-C7-C8-C9 -38°; C8-C9-C10-F11 -120° | 2.69 |

## COC/C=C/C=C/C=C/CN

| conformer | shape | energy above the lowest (kcal/mol) |
| --- | --- | --- |
| 1 | C1-O2-C3-C4 -180°; O2-C3-C4-C5 0°; C4-C5-C6-C7 180°; C6-C7-C8-C9 -180°; C8-C9-C10-N11 116° | 0.00 |
| 2 | C1-O2-C3-C4 70°; O2-C3-C4-C5 -121°; C4-C5-C6-C7 -180°; C6-C7-C8-C9 179°; C8-C9-C10-N11 -7° | 0.09 |
| 3 | C1-O2-C3-C4 178°; O2-C3-C4-C5 126°; C4-C5-C6-C7 180°; C6-C7-C8-C9 180°; C8-C9-C10-N11 -116° | 0.25 |
| 4 | C1-O2-C3-C4 179°; O2-C3-C4-C5 0°; C4-C5-C6-C7 180°; C6-C7-C8-C9 180°; C8-C9-C10-N11 -6° | 0.37 |
| 5 | C1-O2-C3-C4 -74°; O2-C3-C4-C5 -117°; C4-C5-C6-C7 179°; C6-C7-C8-C9 178°; C8-C9-C10-N11 -8° | 1.62 |

## COC/C=C/C=C/C=C\CN

| conformer | shape | energy above the lowest (kcal/mol) |
| --- | --- | --- |
| 1 | C1-O2-C3-C4 70°; O2-C3-C4-C5 -122°; C4-C5-C6-C7 180°; C6-C7-C8-C9 180°; C8-C9-C10-N11 115° | 0.00 |
| 2 | C1-O2-C3-C4 70°; O2-C3-C4-C5 -122°; C4-C5-C6-C7 180°; C6-C7-C8-C9 180°; C8-C9-C10-N11 -112° | 0.01 |
| 3 | C1-O2-C3-C4 177°; O2-C3-C4-C5 126°; C4-C5-C6-C7 -180°; C6-C7-C8-C9 -180°; C8-C9-C10-N11 -112° | 0.35 |
| 4 | C1-O2-C3-C4 -177°; O2-C3-C4-C5 -126°; C4-C5-C6-C7 180°; C6-C7-C8-C9 180°; C8-C9-C10-N11 -113° | 0.36 |
| 5 | C1-O2-C3-C4 -81°; O2-C3-C4-C5 -10°; C4-C5-C6-C7 -179°; C6-C7-C8-C9 -180°; C8-C9-C10-N11 -111° | 0.68 |

## COC/C=C/C=C\C=C/CN

| conformer | shape | energy above the lowest (kcal/mol) |
| --- | --- | --- |
| 1 | C1-O2-C3-C4 179°; O2-C3-C4-C5 0°; C4-C5-C6-C7 180°; C6-C7-C8-C9 -179°; C8-C9-C10-N11 -111° | 0.00 |
| 2 | C1-O2-C3-C4 -177°; O2-C3-C4-C5 -126°; C4-C5-C6-C7 179°; C6-C7-C8-C9 178°; C8-C9-C10-N11 124° | 0.43 |
| 3 | C1-O2-C3-C4 -178°; O2-C3-C4-C5 -126°; C4-C5-C6-C7 179°; C6-C7-C8-C9 178°; C8-C9-C10-N11 112° | 0.45 |
| 4 | C1-O2-C3-C4 81°; O2-C3-C4-C5 10°; C4-C5-C6-C7 -180°; C6-C7-C8-C9 -180°; C8-C9-C10-N11 -111° | 0.59 |
| 5 | C1-O2-C3-C4 177°; O2-C3-C4-C5 -8°; C4-C5-C6-C7 -171°; C6-C7-C8-C9 54°; C8-C9-C10-N11 -127° | 0.98 |

## COC/C=C/C=C\C=C\CN

| conformer | shape | energy above the lowest (kcal/mol) |
| --- | --- | --- |
| 1 | C1-O2-C3-C4 -70°; O2-C3-C4-C5 121°; C4-C5-C6-C7 -180°; C6-C7-C8-C9 180°; C8-C9-C10-N11 -126° | 0.00 |
| 2 | C1-O2-C3-C4 -70°; O2-C3-C4-C5 122°; C4-C5-C6-C7 -179°; C6-C7-C8-C9 -179°; C8-C9-C10-N11 6° | 0.05 |
| 3 | C1-O2-C3-C4 -180°; O2-C3-C4-C5 1°; C4-C5-C6-C7 180°; C6-C7-C8-C9 -179°; C8-C9-C10-N11 -6° | 0.33 |
| 4 | C1-O2-C3-C4 -177°; O2-C3-C4-C5 -126°; C4-C5-C6-C7 179°; C6-C7-C8-C9 179°; C8-C9-C10-N11 -124° | 0.37 |
| 5 | C1-O2-C3-C4 176°; O2-C3-C4-C5 127°; C4-C5-C6-C7 -179°; C6-C7-C8-C9 -179°; C8-C9-C10-N11 8° | 0.52 |

## COC/C=C/C=C\C=C\COC

| conformer | shape | energy above the lowest (kcal/mol) |
| --- | --- | --- |
| 1 | C1-O2-C3-C4 -70°; O2-C3-C4-C5 124°; C4-C5-C6-C7 180°; C6-C7-C8-C9 -180°; C8-C9-C10-O11 -123° | 0.00 |
| 2 | C1-O2-C3-C4 -180°; O2-C3-C4-C5 0°; C4-C5-C6-C7 180°; C6-C7-C8-C9 180°; C8-C9-C10-O11 0° | 0.11 |
| 3 | C1-O2-C3-C4 -180°; O2-C3-C4-C5 -1°; C4-C5-C6-C7 179°; C6-C7-C8-C9 179°; C8-C9-C10-O11 -127° | 0.24 |
| 4 | C1-O2-C3-C4 82°; O2-C3-C4-C5 8°; C4-C5-C6-C7 178°; C6-C7-C8-C9 178°; C8-C9-C10-O11 8° | 1.02 |
| 5 | C1-O2-C3-C4 69°; O2-C3-C4-C5 -121°; C4-C5-C6-C7 -179°; C6-C7-C8-C9 -178°; C8-C9-C10-O11 121° | 1.51 |